**Calculated tautomeric equilibria (gas phase, 298.15 K, from a machine-learned potential, ±3 kJ/mol)**

tautomer A,tautomer B,ΔH (A to B) (kJ/mol),ΔG (A to B) (kJ/mol),B at equilibrium (%)
C=CC1CC(C)CCC1C(=C)O,C=CC1CC(C)CCC1C(C)=O,-51,-54,>99
C=CC1CC(C)CCC1=C(C)O,C=CC1CC(C)CCC1C(C)=O,-61,-62,>99
C=CC1CC(N(C)C)CCC1C(=C)O,C=CC1CC(N(C)C)CCC1C(C)=O,-49,-51,>99
C=CC1CC(N(C)C)CCC1=C(C)O,C=CC1CC(N(C)C)CCC1C(C)=O,-54,-55,>99
C=CC1CCC(Br)C(=CO)C1,C=CC1CCC(Br)C(C=O)C1,-26,-25,>99
C=CC1CCC(C(=O)O)C(=C(O)O)C1,C=CC1CCC(C(=O)O)C(C(=O)O)C1,-103,-104,>99
C=CC1CCC(=C(O)O)C(C(=O)O)C1,C=CC1CCC(C(=O)O)C(C(=O)O)C1,-101,-102,>99
C=CC1CCC(=C(O)O)C(=C(O)O)C1,C=CC1CCC(C(=O)O)C(C(=O)O)C1,-187,-185,>99